**Effects of one substituent (computed, isolated molecules, 298.15 K, machine-learned potential, ±0.5 kcal/mol)**

**Bond dissociation enthalpy**

substituent,molecule,product,bond dissociation enthalpy (kcal/mol)
chloro,NCC(Cl)CO,N[CH]C(Cl)CO + [H],90.4
acetoxy,CC(=O)OC(CN)CO,CC(=O)OC([CH]N)CO + [H],90.4
methoxymethyl,COCC(CN)CO,COCC([CH]N)CO + [H],92.5
dihydroxyboryl,NCC(CO)B(O)O,N[CH]C(CO)B(O)O + [H],92.7
4-nitrophenyl,NCC(CO)c1ccc([N+](=O)[O-])cc1,N[CH]C(CO)c1ccc([N+](=O)[O-])cc1 + [H],94.2

substituent,molecule,product,bond dissociation enthalpy (kcal/mol)
H,NCCc1ccncc1,[CH2]N + [CH2]c1ccncc1,71.9
acetamido,CC(=O)NC(N)Cc1ccncc1,CC(=O)N[CH]N + [CH2]c1ccncc1,74.2
hydroxy,NC(O)Cc1ccncc1,N[CH]O + [CH2]c1ccncc1,76.5
trifluoromethoxy,NC(Cc1ccncc1)OC(F)(F)F,N[CH]OC(F)(F)F + [CH2]c1ccncc1,79.6
fluoro,NC(F)Cc1ccncc1,N[CH]F + [CH2]c1ccncc1,81.1

**Hydration of the carbonyl group with O**

substituent,molecule,product,reaction enthalpy (kcal/mol)
mercapto,COCC(=O)CS,COCC(O)(O)CS,-10.0
amino,COCC(=O)CN,COCC(O)(O)CN,-9.7
azidocarbonyl,COCC(=O)CC(=O)N=[N+]=[N-],COCC(O)(O)CC(=O)N=[N+]=[N-],-9.0
acetamido,COCC(=O)CNC(C)=O,COCC(O)(O)CNC(C)=O,-8.7
methylthio,COCC(=O)CSC,COCC(O)(O)CSC,-8.7